Geometry and vibrations, computed (isolated molecules, Å, at the energy minimum)

C=CC/C=C(/CCl)C1CC1, C9H13Cl

Harmonic vibrations (cm^-1): 50, 55, 85, 103, 130, 157, 218, 262, 317, 344, 387, 526, 568, 592, 645, 690, 755, 806, 832, 859, 918, 927, 934, 938, 963, 983, 1025, 1053, 1058, 1092, 1109, 1126, 1136, 1186, 1195, 1209, 1228, 1263, 1294, 1325, 1341, 1368, 1441, 1451, 1474, 1482, 1486, 1516, 1689, 1714, 3028, 3082, 3087, 3136, 3140, 3144, 3146, 3155, 3156, 3156, 3229, 3239, 3242
Zero-point energy: 5.347 eV
Entropy at 298.15 K (vibrations below 60 cm^-1 counted as 60): 439.8 J/(mol K)
Rotational constants (GHz): 1.706, 0.652, 0.540

23
C=CC/C=C(/CCl)C1CC1
H 2.6725 0.1433 2.1764
C -0.5769 -0.2177 -2.5723
C 1.9151 0.4304 0.0977
H -2.1595 -0.7060 1.9873
C 1.9301 -0.1874 1.4669
Cl -1.3912 0.9945 3.4196
C -0.8312 0.8257 -1.5185
H -0.6589 -1.9496 -1.3711
H -0.4248 0.1596 -3.5775
H -0.3223 -2.2179 -3.1693
H -2.2625 -0.1514 -0.1717
C 0.8362 0.7767 1.0843
H 0.0602 1.4429 -1.4020
H 2.6523 1.1862 -0.1280
C -0.5168 -1.5312 -2.3587
C -1.2636 0.2736 -0.1976
H 1.6491 -0.2127 -0.7279
H -0.5407 -1.0393 2.6496
C -1.1744 -0.2929 2.1781
H -1.6153 1.4943 -1.8856
C -0.5531 0.2615 0.9374
H 0.9083 1.7512 1.5502
H 1.6675 -1.2336 1.5326

C=CC/C=C(\CCl)C1CC1, C9H13Cl

Harmonic vibrations (cm^-1): 23, 38, 62, 81, 122, 165, 202, 270, 332, 348, 450, 471, 557, 593, 634, 726, 757, 804, 832, 869, 903, 928, 932, 938, 957, 992, 1025, 1036, 1051, 1082, 1086, 1136, 1140, 1162, 1204, 1209, 1228, 1272, 1286, 1324, 1348, 1372, 1426, 1448, 1472, 1480, 1512, 1516, 1689, 1718, 3034, 3064, 3098, 3140, 3145, 3151, 3154, 3156, 3161, 3169, 3230, 3241, 3244
Zero-point energy: 5.344 eV
Entropy at 298.15 K (vibrations below 60 cm^-1 counted as 60): 444.7 J/(mol K)
Rotational constants (GHz): 1.120, 0.858, 0.563

23
C=CC/C=C(\CCl)C1CC1
H -1.5960 -0.7292 3.2282
C -0.8946 -0.3778 2.4876
C 1.3436 2.2581 -0.9773
H -0.5377 0.2314 -2.5861
C -0.6787 1.0138 -1.8367
C 0.5315 -1.5764 -0.8979
H 1.3762 -1.9559 -0.3294
C 0.4409 -1.0663 2.3955
H 1.2958 1.7653 -0.0157
C -0.6009 -1.2732 1.3245
H 1.2925 -0.4521 2.1399
H -1.5978 1.5273 -2.1290
H 2.1359 2.9750 -1.1350
C -0.8732 0.4201 -0.4743
H 0.6473 -1.8805 3.0729
H -1.4845 0.9914 0.2146
C -0.3548 -0.7339 -0.0384
H 0.8921 -1.0538 -1.7760
H -0.9117 0.6876 2.3162
H -1.0818 -2.2435 1.3356
H 0.5452 2.5102 -2.8880
Cl -0.3488 -3.0320 -1.4931
C 0.4596 1.9944 -1.9379

C=CC/C=C(/NC(C)=O)C1CC1, C10H15NO

Harmonic vibrations (cm^-1): 38, 49, 59, 66, 82, 106, 146, 173, 203, 254, 312, 341, 375, 392, 454, 529, 554, 582, 627, 642, 684, 788, 818, 834, 881, 917, 924, 930, 941, 962, 996, 1016, 1022, 1056, 1058, 1073, 1096, 1125, 1137, 1149, 1208, 1211, 1232, 1259, 1279, 1304, 1326, 1352, 1403, 1428, 1458, 1474, 1478, 1486, 1498, 1516, 1554, 1690, 1719, 1753, 3018, 3053, 3104, 3128, 3138, 3140, 3142, 3150, 3150, 3163, 3218, 3230, 3233, 3246, 3640
Zero-point energy: 6.309 eV
Entropy at 298.15 K (vibrations below 60 cm^-1 counted as 60): 488.8 J/(mol K)
Rotational constants (GHz): 1.334, 0.565, 0.425

27
C=CC/C=C(/NC(C)=O)C1CC1
H -1.0535 2.0039 -0.8135
C -0.2553 0.4476 0.2479
H 3.1913 0.6333 -0.2754
H 2.0312 -0.6334 -0.8899
H -4.4651 1.6540 -1.0528
H -3.7527 2.8468 0.0310
H 1.3096 1.8860 0.7406
H 2.2193 -4.2071 -0.0621
H 0.8127 1.0848 -2.2020
H 1.6357 -0.9240 1.5489
H 0.0476 -3.4234 0.6921
H -1.4092 -1.1092 1.0032
C 1.0488 1.1287 0.0108
C 1.4582 1.4398 -1.4114
C -2.6747 1.0168 -0.1070
N -1.3302 1.2020 -0.2754
C 0.9285 -2.8088 0.8451
C 2.1959 0.3989 -0.6210
C 2.1133 -3.2475 0.4227
H 0.4311 -1.6858 2.5725
H 3.0100 -2.6566 0.5591
C -3.5297 2.0980 -0.7282
O -3.1619 0.0868 0.5069
C 0.7069 -1.4913 1.5314
C -0.4109 -0.7120 0.9006
H 1.9485 2.3816 -1.6043
H -3.0454 2.5901 -1.5696

C=CC/C=C(\c1ccc(F)cc1)C1CC1, C14H15F

Harmonic vibrations (cm^-1): 47, 59, 67, 73, 93, 132, 148, 198, 231, 255, 322, 347, 374, 414, 427, 467, 516, 550, 562, 607, 627, 665, 680, 744, 791, 827, 834, 839, 857, 871, 885, 907, 936, 939, 958, 968, 990, 1022, 1026, 1035, 1050, 1067, 1083, 1109, 1114, 1139, 1162, 1179, 1205, 1211, 1230, 1264, 1272, 1309, 1324, 1327, 1345, 1381, 1423, 1438, 1449, 1471, 1482, 1514, 1551, 1633, 1655, 1688, 1701, 3018, 3066, 3140, 3143, 3149, 3153, 3156, 3162, 3189, 3198, 3213, 3215, 3230, 3238, 3248
Zero-point energy: 6.794 eV
Entropy at 298.15 K (vibrations below 60 cm^-1 counted as 60): 498.4 J/(mol K)
Rotational constants (GHz): 0.738, 0.425, 0.290

30
C=CC/C=C(\c1ccc(F)cc1)C1CC1
C -1.2878 -0.6572 -3.0146
H -0.8552 0.2410 -3.4255
C 0.9636 2.0956 -0.2386
F 1.3269 -2.5679 4.1104
C 0.9575 -1.9728 2.9631
C 0.0704 1.1629 -0.9963
C -1.0364 -0.9807 -1.5728
H -0.3963 0.8961 1.8448
H 0.2988 -0.2047 3.9640
H -1.8333 -1.5126 -1.0680
H 1.5414 1.5524 0.5120
H -0.6661 -2.7920 -2.8317
C -1.0710 3.3771 0.5209
H 0.8407 -2.5647 -0.3448
H -1.7437 2.6386 0.1052
C 0.4218 -0.6997 3.0122
C 0.7270 -2.0388 0.5925
H 1.5347 -3.6546 1.7799
C -0.2343 -0.1035 -0.6741
C 0.2512 3.2420 0.4254
C 0.1984 -0.7439 0.5938
H 1.6969 2.5155 -0.9343
H -0.3499 1.5652 -1.9107
H -1.5084 4.2314 1.0163
H 0.7062 -1.5867 -2.8021
C -0.3482 -1.7745 -2.6614
H -2.2552 -0.9168 -3.4156
C 0.0422 -0.0923 1.8207
H 0.8911 4.0043 0.8562
C 1.1169 -2.6588 1.7732